Isomers, computed (gas phase, 298.15 K)

C9H18O2 (±2 kJ/mol):

{"isomer": "CCCC(=O)O[C@H](C)CCC", "enthalpy_above_the_lowest_of_these_kj_per_mol": 0.0}
{"isomer": "CC[C@H](O)CC(=O)CC(C)C", "enthalpy_above_the_lowest_of_these_kj_per_mol": 35.5}
{"isomer": "CCCC(=O)C[C@H](O)C(C)C", "enthalpy_above_the_lowest_of_these_kj_per_mol": 39.3}
{"isomer": "CC(C)(C)CC(=O)CCCO", "enthalpy_above_the_lowest_of_these_kj_per_mol": 50.7}
{"isomer": "C=C[C@H](O)[C@@H](O)CC(C)(C)C", "enthalpy_above_the_lowest_of_these_kj_per_mol": 110.0}
{"isomer": "C=C(C)[C@](O)(CC(C)C)OC", "enthalpy_above_the_lowest_of_these_kj_per_mol": 120.1}
{"isomer": "CC(C)C[C@H](O)[C@@H](O)C1CC1", "enthalpy_above_the_lowest_of_these_kj_per_mol": 134.2}
{"isomer": "CC(C)[C@H](O)[C@H](O)CC1CC1", "enthalpy_above_the_lowest_of_these_kj_per_mol": 137.0}
{"isomer": "CC(C)(C)/C=C/OCCCO", "enthalpy_above_the_lowest_of_these_kj_per_mol": 145.5}
{"isomer": "CO[C@](O)(CC(C)C)C1CC1", "enthalpy_above_the_lowest_of_these_kj_per_mol": 154.6}
{"isomer": "C=CC(CC(C)C)(OC)OC", "enthalpy_above_the_lowest_of_these_kj_per_mol": 184.2}
{"isomer": "COCCO/C=C/C(C)(C)C", "enthalpy_above_the_lowest_of_these_kj_per_mol": 195.1}

C6H6O2 (±0.8 kJ/mol):

{"isomer": "C#C[C@H](O)/C=C/C=O", "enthalpy_above_the_lowest_of_these_kj_per_mol": 0.0}
{"isomer": "C#C[C@H](O)/C=C\\C=O", "enthalpy_above_the_lowest_of_these_kj_per_mol": 9.4}